## Effects of one substituent (calculated, gas phase, 298.15 K, ±1.9 kJ/mol)

### Bond dissociation enthalpy

| substituent | molecule | product | bond dissociation enthalpy (kJ/mol) |
| --- | --- | --- | --- |
| phenyl | O=[N+]([O-])CCCc1ccccc1 | O=[N+]([O-])CC[CH]c1ccccc1 + [H] | 375 |
| ethynyl | C#CCCC[N+](=O)[O-] | C#C[CH]CC[N+](=O)[O-] + [H] | 376 |
| dimethylamino | CN(C)CCC[N+](=O)[O-] | CN(C)[CH]CC[N+](=O)[O-] + [H] | 385 |
| methylthio | CSCCC[N+](=O)[O-] | CS[CH]CC[N+](=O)[O-] + [H] | 386 |
| amino | NCCC[N+](=O)[O-] | N[CH]CC[N+](=O)[O-] + [H] | 387 |
| acetamido | CC(=O)NCCC[N+](=O)[O-] | CC(=O)N[CH]CC[N+](=O)[O-] + [H] | 392 |
| mercapto | O=[N+]([O-])CCCS | O=[N+]([O-])CC[CH]S + [H] | 397 |
| methoxy | COCCC[N+](=O)[O-] | CO[CH]CC[N+](=O)[O-] + [H] | 398 |
| hydroxy | O=[N+]([O-])CCCO | O=[N+]([O-])CC[CH]O + [H] | 399 |
| methoxycarbonyl | COC(=O)CCC[N+](=O)[O-] | COC(=O)[CH]CC[N+](=O)[O-] + [H] | 400 |
| cyclopropyl | O=[N+]([O-])CCCC1CC1 | O=[N+]([O-])CC[CH]C1CC1 + [H] | 407 |
| bromo | O=[N+]([O-])CCCBr | O=[N+]([O-])CC[CH]Br + [H] | 413 |
| aminomethyl | NCCCC[N+](=O)[O-] | NC[CH]CC[N+](=O)[O-] + [H] | 415 |
| tert-butyl | CC(C)(C)CCC[N+](=O)[O-] | CC(C)(C)[CH]CC[N+](=O)[O-] + [H] | 415 |
| hydroxymethyl | O=[N+]([O-])CCCCO | O=[N+]([O-])CC[CH]CO + [H] | 415 |
| ethyl | CCCCC[N+](=O)[O-] | CC[CH]CC[N+](=O)[O-] + [H] | 416 |
| 2-oxopropyl | CC(=O)CCCC[N+](=O)[O-] | CC(=O)C[CH]CC[N+](=O)[O-] + [H] | 416 |
| isopropyl | CC(C)CCC[N+](=O)[O-] | CC(C)[CH]CC[N+](=O)[O-] + [H] | 417 |
| fluoromethyl | O=[N+]([O-])CCCCF | O=[N+]([O-])CC[CH]CF + [H] | 419 |
| trifluoromethyl | O=[N+]([O-])CCCC(F)(F)F | O=[N+]([O-])CC[CH]C(F)(F)F + [H] | 428 |

| substituent | molecule | product | bond dissociation enthalpy (kJ/mol) |
| --- | --- | --- | --- |
| vinyl | C=CCCCCCO | [CH2]C=C + [CH2]CCCO | 312 |
| 4-pyridyl | OCCCCCc1ccncc1 | [CH2]CCCO + [CH2]c1ccncc1 | 329 |
| ethynyl | C#CCCCCCO | C#C[CH2] + [CH2]CCCO | 330 |
| methylthio | CSCCCCCO | [CH2]SC + [CH2]CCCO | 341 |
| amino | NCCCCCO | [CH2]N + [CH2]CCCO | 349 |
| dimethylphosphino | CP(C)CCCCCO | [CH2]P(C)C + [CH2]CCCO | 350 |
| cyano | N#CCCCCCO | [CH2]C#N + [CH2]CCCO | 351 |
| hydroxy | OCCCCCO | [CH2]O + [CH2]CCCO | 364 |
| phenoxy | OCCCCCOc1ccccc1 | [CH2]CCCO + [CH2]Oc1ccccc1 | 369 |
| 2-oxopropyl | CC(=O)CCCCCCO | [CH2]CC(C)=O + [CH2]CCCO | 373 |
| H | CCCCCO | [CH3] + [CH2]CCCO | 374 |
| allyl | C=CCCCCCCO | [CH2]CC=C + [CH2]CCCO | 376 |
| propargyl | C#CCCCCCCO | C#CC[CH2] + [CH2]CCCO | 376 |
| fluoromethyl | OCCCCCCF | [CH2]CCCO + [CH2]CF | 377 |
| bromo | OCCCCCBr | [CH2]CCCO + [CH2]Br | 377 |
| nitro | O=[N+]([O-])CCCCCO | [CH2][N+](=O)[O-] + [CH2]CCCO | 382 |
| cyanomethyl | N#CCCCCCCO | [CH2]CC#N + [CH2]CCCO | 383 |
| acetoxy | CC(=O)OCCCCCO | [CH2]OC(C)=O + [CH2]CCCO | 383 |
| difluoromethyl | OCCCCCC(F)F | [CH2]CCCO + [CH2]C(F)F | 385 |
| methylsulfonyl | CS(=O)(=O)CCCCCO | [CH2]S(C)(=O)=O + [CH2]CCCO | 391 |

### Deprotonation enthalpy

| substituent | molecule | product | deprotonation enthalpy (kJ/mol) |
| --- | --- | --- | --- |
| mercapto | [N-]=[N+]=NCC(=O)NCS | [N-]=[N+]=N[CH-]C(=O)NCS | 1484 |
| formyl | [N-]=[N+]=NCC(=O)NCC=O | [N-]=[N+]=N[CH-]C(=O)NCC=O | 1486 |
| acetoxy | CC(=O)OCNC(=O)CN=[N+]=[N-] | CC(=O)OCNC(=O)[CH-]N=[N+]=[N-] | 1487 |
| benzyl | [N-]=[N+]=NCC(=O)NCCc1ccccc1 | [N-]=[N+]=N[CH-]C(=O)NCCc1ccccc1 | 1499 |
| phenyl | [N-]=[N+]=NCC(=O)NCc1ccccc1 | [N-]=[N+]=N[CH-]C(=O)NCc1ccccc1 | 1501 |
| vinyl | C=CCNC(=O)CN=[N+]=[N-] | C=CCNC(=O)[CH-]N=[N+]=[N-] | 1508 |
| methyl | CCNC(=O)CN=[N+]=[N-] | CCNC(=O)[CH-]N=[N+]=[N-] | 1517 |
| H | CNC(=O)CN=[N+]=[N-] | CNC(=O)[CH-]N=[N+]=[N-] | 1519 |